**Conformers, computed (gas phase, atoms numbered as in the SMILES, hydrogens last, machine-learned potential, ±0.1 kcal/mol)**

**NC(=O)[C@@H]1N[C@]23CCC[C@@H]2CN(C(N)=O)[C@@H]3O1**

conformer  shape                                                                                                              relative energy (kcal/mol)
1          H18-N1-C2-O3 8°; N1-C2-C4-N5 157°; C11-N12-C13-N14 -6°; N12-C13-N14-H31 -30°; hydrogen bond N5-H···O3 2.22 Å       0.00
2          H18-N1-C2-O3 11°; N1-C2-C4-N5 154°; C11-N12-C13-N14 -176°; N12-C13-N14-H31 -162°; hydrogen bond N5-H···O3 2.19 Å   0.42
3          H18-N1-C2-O3 -9°; N1-C2-C4-N5 -27°; C11-N12-C13-N14 -179°; N12-C13-N14-H31 169°; hydrogen bond N14-H···O17 2.22 Å  0.81
4          H18-N1-C2-O3 168°; N1-C2-C4-N5 86°; C11-N12-C13-N14 176°; N12-C13-N14-H31 169°; hydrogen bond N14-H···O17 2.29 Å   2.49

**NC(=O)[C@@H]1N[C@]23CCC[C@@H]2CN(C(N)=O)[C@H]3O1**

conformer  shape                                                                                                              relative energy (kcal/mol)
1          H18-N1-C2-O3 -2°; N1-C2-C4-N5 112°; C11-N12-C13-N14 149°; N12-C13-N14-H31 165°; hydrogen bond N14-H···O17 2.20 Å   0.00
2          H18-N1-C2-O3 10°; N1-C2-C4-N5 172°; C11-N12-C13-N14 -155°; N12-C13-N14-H31 -16°; hydrogen bond N14-H···O17 2.29 Å  0.04
3          H18-N1-C2-O3 3°; N1-C2-C4-N5 14°; C11-N12-C13-N14 -150°; N12-C13-N14-H31 -5°; hydrogen bond N14-H···O17 2.18 Å     1.36
4          H18-N1-C2-O3 3°; N1-C2-C4-N5 128°; C11-N12-C13-N14 54°; N12-C13-N14-H31 27°                                        2.00